## Reaction energies, calculated (gas phase, 298.15 K, ±0.6 kcal/mol)

reaction,ΔH (kcal/mol)
C#CCCSCC1CC1 + ClCl (chlorine) = C#CCCSC(Cl)C1CC1 + Cl (hydrogen chloride),-29.7
C#CCCSCC1CC1 + C (methane) = C#CCC (ethylacetylene) + CSCC1CC1,3.4
C#CCCSCC1CC1 + [H][H] (hydrogen) = C#CCCSCCCC,-35.5
C#CCCSCC1CC1 + [H][H] (hydrogen) = C#CCCSCC(C)C,-37.4